**Calculated effects of one substituent (gas phase, 298.15 K, ±2 kJ/mol)**

Bond dissociation enthalpy

substituent	molecule	product	bond dissociation enthalpy (kJ/mol)
bromo	Brc1ccc2c(C3CC3)c[nH]c2c1	Brc1ccc2c(C3CC3)[c][nH]c2c1 + [H]	500
ethynyl	C#Cc1ccc2c(C3CC3)c[nH]c2c1	C#Cc1ccc2c(C3CC3)[c][nH]c2c1 + [H]	499
carboxy	O=C(O)c1ccc2c(C3CC3)c[nH]c2c1	O=C(O)c1ccc2c(C3CC3)[c][nH]c2c1 + [H]	499
hydroxy	Oc1ccc2c(C3CC3)c[nH]c2c1	Oc1ccc2c(C3CC3)[c][nH]c2c1 + [H]	499
methylthio	CSc1ccc2c(C3CC3)c[nH]c2c1	CSc1ccc2c(C3CC3)[c][nH]c2c1 + [H]	499
aminomethyl	NCc1ccc2c(C3CC3)c[nH]c2c1	NCc1ccc2c(C3CC3)[c][nH]c2c1 + [H]	498
vinyl	C=Cc1ccc2c(C3CC3)c[nH]c2c1	C=Cc1ccc2c(C3CC3)[c][nH]c2c1 + [H]	499
methyl	Cc1ccc2c(C3CC3)c[nH]c2c1	Cc1ccc2c(C3CC3)[c][nH]c2c1 + [H]	499

Deprotonation enthalpy

substituent	molecule	product	deprotonation enthalpy (kJ/mol)
H	Oc1ccc2nc[nH]c2c1	Oc1ccc2nc[n-]c2c1	1425
methylthio	CSc1nc2ccc(O)cc2[nH]1	CSc1nc2ccc(O)cc2[n-]1	1410
bromo	Oc1ccc2nc(Br)[nH]c2c1	Oc1ccc2nc(Br)[n-]c2c1	1386
formyl	O=Cc1nc2ccc(O)cc2[nH]1	O=Cc1nc2ccc(O)cc2[n-]1	1400
vinyl	C=Cc1nc2ccc(O)cc2[nH]1	C=Cc1nc2ccc(O)cc2[n-]1	1416
aminomethyl	NCc1nc2ccc(O)cc2[nH]1	NCc1nc2ccc(O)cc2[n-]1	1423
nitro	O=[N+]([O-])c1nc2ccc(O)cc2[nH]1	O=[N+]([O-])c1nc2ccc(O)cc2[n-]1	1359
cyclopropyl	Oc1ccc2nc(C3CC3)[nH]c2c1	Oc1ccc2nc(C3CC3)[n-]c2c1	1423

substituent	molecule	product	deprotonation enthalpy (kJ/mol)
nitro	CC(=O)NCC(=O)NC[N+](=O)[O-]	CC(=O)NCC(=O)N[CH-][N+](=O)[O-]	1432
carbamoyl	CC(=O)NCC(=O)NCC(N)=O	CC(=O)NCC(=O)N[CH-]C(N)=O	1496
formyl	CC(=O)NCC(=O)NCC=O	CC(=O)NCC(=O)N[CH-]C=O	1439
methylsulfonyl	CC(=O)NCC(=O)NCS(C)(=O)=O	CC(=O)NCC(=O)N[CH-]S(C)(=O)=O	1494
cyano	CC(=O)NCC(=O)NCC#N	CC(=O)NCC(=O)N[CH-]C#N	1483
methoxycarbonyl	COC(=O)CNC(=O)CNC(C)=O	COC(=O)[CH-]NC(=O)CNC(C)=O	1484
carboxy	CC(=O)NCC(=O)NCC(=O)O	CC(=O)NCC(=O)N[CH-]C(=O)O	1473
acetyl	CC(=O)CNC(=O)CNC(C)=O	CC(=O)[CH-]NC(=O)CNC(C)=O	1455